Reaction enthalpies from bond strengths, computed (isolated molecules, 298.15 K, bond dissociation enthalpies in kcal/mol, ±0.5 kcal/mol)

Cc1sccc1[N+](=O)[O-] + hydrogen sulfide (S) → O=[N+]([O-])c1ccsc1S + methane (C); broken C-C in Cc1sccc1[N+](=O)[O-] 112.0, S-H in hydrogen sulfide (S) 90.9; formed C-S in O=[N+]([O-])c1ccsc1S 94.4, C-H in methane (C) 104.7; ΔH 202.9 - 199.1 = 3.8 kcal/mol

ClC#Cc1nnsn1 + chloromethane (CCl) → CC#Cc1nnsn1 + chlorine (ClCl); broken C-Cl in ClC#Cc1nnsn1 111.3, C-Cl in chloromethane (CCl) 83.6; formed C-C in CC#Cc1nnsn1 128.8, Cl-Cl in chlorine (ClCl) 57.8; ΔH 194.9 - 186.6 = 8.3 kcal/mol